## Isomers of C8H12F2, calculated (gas phase, 298.15 K, ±0.2 kcal/mol)

isomer: relative enthalpy (kcal/mol)
- C=C[C@@H]1CCC[C@@H]1C(F)F: 0.9
- C=C[C@@H]1CCC[C@H]1C(F)F: 0.0